A distorted molecule, calculated positions (Å) and forces (kcal/mol/Å, ±0.2). Atoms in the order of the SMILES, hydrogens last

FC(F)/C(=C\CCl)C1CC1

Energy above the relaxed shape: 129.8 kcal/mol

Positions:
F1 -0.574 -0.757 -2.296
C2 -0.581 0.441 -1.685
F3 0.079 1.461 -2.379
C4 -0.029 0.247 -0.227
C5 -0.888 0.643 0.926
C6 -2.188 1.021 0.753
Cl7 -3.334 -0.452 1.380
C8 1.280 -0.110 -0.270
C9 2.056 -0.734 0.919
C10 1.766 -1.548 -0.091
H11 -1.639 0.730 -1.755
H12 -0.574 0.462 1.652
H13 -2.450 1.941 1.443
H14 -2.685 1.240 -0.250
H15 1.915 0.579 -0.785
H16 3.031 -0.279 1.296
H17 1.193 -0.777 1.883
H18 2.535 -1.993 -0.719
H19 0.736 -2.165 -0.019

Forces:
F1 26.2 -0.8 -16.6
C2 -40.5 26.3 33.3
F3 1.8 -38.2 10.7
C4 -161.5 72.8 31.1
C5 -42.7 33.8 -550.7
C6 -138.6 59.2 11.8
Cl7 16.9 27.5 -7.0
C8 132.3 -24.2 28.7
C9 -45.1 118.6 203.6
C10 -89.7 -119.9 -118.3
H11 10.9 3.9 9.2
H12 192.3 -100.9 458.8
H13 4.2 -46.4 -25.6
H14 29.7 -10.4 32.7
H15 6.8 0.0 -18.1
H16 -31.7 -22.7 -24.3
H17 69.3 -1.6 -55.9
H18 -8.0 4.6 -3.3
H19 67.3 18.5 -0.1